## Computed dissociation curves (isolated molecules, molecules kept rigid in the shapes that they have in contact, zero with the same shapes far apart, machine-learned potential, ±0.1 kcal/mol)

### C[C@@H](N)CC#N and hydrogen fluoride (F), N···H

distance (Å),energy (kcal/mol)
1.40,-2.6
1.60,-8.2
1.80,-9.4
2.00,-8.8
2.20,-7.6
2.50,-5.8
2.80,-4.4
3.30,-2.9
3.80,-1.9
4.80,-1.0
5.80,-0.6
7.80,-0.3

### C=COCCl and pyridine (c1ccncc1), Cl···C

distance (Å),energy (kcal/mol)
3.30,-2.7
3.50,-4.8
3.70,-5.2
3.90,-5.0
4.10,-4.4
4.40,-3.4
4.70,-2.6
5.20,-1.6
5.70,-1.0
6.70,-0.4
7.70,-0.2
9.70,-0.1

### aniline (Nc1ccccc1) and carbon dioxide (O=C=O), N···C

distance (Å),energy (kcal/mol)
2.56,-1.6
2.76,-3.3
2.96,-3.7
3.16,-3.5
3.36,-3.0
3.66,-2.3
3.96,-1.7
4.46,-1.0
4.96,-0.6
5.96,-0.3
6.96,-0.1
8.96,0.0

### CC(C)C=N and methylamine (CN), H···N

distance (Å),energy (kcal/mol)
1.77,-1.6
1.97,-3.9
2.17,-4.4
2.37,-4.1
2.57,-3.6
2.87,-2.7
3.17,-2.0
3.67,-1.2
4.17,-0.7
5.17,-0.3
6.17,-0.2
8.17,-0.1

### C#CC/C=C/O and chloroform (ClC(Cl)Cl), C···Cl

distance (Å),energy (kcal/mol)
3.20,-4.1
3.40,-5.9
3.60,-6.4
3.80,-6.1
4.00,-5.5
4.30,-4.4
4.60,-3.4
5.10,-2.2
5.60,-1.4
6.60,-0.6
7.60,-0.3
9.60,-0.1

### C=C(C)CCF and pyridine (c1ccncc1), C···N

distance (Å),energy (kcal/mol)
2.96,-2.3
3.16,-4.3
3.36,-4.8
3.56,-4.5
3.76,-4.0
4.06,-3.2
4.36,-2.5
4.86,-1.6
5.36,-1.0
6.36,-0.5
7.36,-0.3
9.36,-0.1